Enthalpies of isomers, computed (isolated molecules, 298.15 K)

C6H11N (±0.17 kcal/mol)

isomer: ΔH relative to the lowest isomer listed (kcal/mol)
C/N=C/CC1CC1: 0.0
C/N=C\CC1CC1: 4.2

C8H11PS (±0.5 kcal/mol)

Cc1ccc(C[P@H]S)cc1: 0.0
CP(C)c1ccc(S)cc1: 8.5
CP(C)c1cccc(S)c1: 8.6
Cc1ccc([P@H]CS)cc1: 13.4
CP(C)/C=C/c1cccs1: 22.2

C8H15NO2 (±0.2 kcal/mol)

NC[C@H]1CCC(=O)[C@@H](CO)C1: 0.0
NC[C@H]1CCC(=O)[C@H](CO)C1: 1.4

C10H11FO (±0.2 kcal/mol)

Cc1ccc([C@H]2O[C@@H]2CF)cc1: 0.0
Cc1ccc([C@H]2O[C@H]2CF)cc1: 0.7

C11H20N8OSi (±0.9 kcal/mol)

Cc1ncc(/N=N/c2[nH]nnc2[Si](C)(C)CN)n1CCO: 0.0
CNc1cc(N(c2cn[nH]c2)[C@H](NO)[Si](C)(C)C)nnn1: 31.2

C20H20N2OS (±1 kcal/mol)

CS[C@](CO)(c1ccc2c(c1)CCC2)c1nccc2ccncc12: 0.0
O=C(Nc1ccccc1/C=C/[C@H]1CS[C@@H]2CC[C@H]12)c1ccncc1: 16.7